Dissociation curves (computed, gas phase, molecules kept rigid in the shapes that they have in contact, zero with the same shapes far apart, ±0.1 kcal/mol):

**CN(C)[C@@H]1CN1 and N-methylacetamide, CNC(C)=O, N···H**

| distance (Å) | energy (kcal/mol) |
| --- | --- |
| 1.61 | -3.5 |
| 1.81 | -7.4 |
| 2.01 | -8.3 |
| 2.21 | -7.8 |
| 2.41 | -6.8 |
| 2.71 | -5.3 |
| 3.01 | -3.9 |
| 3.51 | -2.4 |
| 4.01 | -1.5 |
| 5.01 | -0.7 |
| 6.01 | -0.3 |
| 8.01 | -0.1 |

**CCCC#CF and ethane, CC, C···C**

| distance (Å) | energy (kcal/mol) |
| --- | --- |
| 3.21 | -0.8 |
| 3.41 | -1.7 |
| 3.61 | -1.9 |
| 3.81 | -1.7 |
| 4.01 | -1.5 |
| 4.31 | -1.1 |
| 4.61 | -0.8 |
| 5.11 | -0.5 |
| 5.61 | -0.3 |
| 6.61 | -0.1 |
| 7.61 | -0.1 |
| 9.61 | 0.0 |

**C#C[C@@H](C)CN and pyridine, c1ccncc1, N···C**

| distance (Å) | energy (kcal/mol) |
| --- | --- |
| 3.06 | -2.2 |
| 3.26 | -4.0 |
| 3.46 | -4.4 |
| 3.66 | -4.2 |
| 3.86 | -3.7 |
| 4.16 | -2.9 |
| 4.46 | -2.2 |
| 4.96 | -1.4 |
| 5.46 | -0.8 |
| 6.46 | -0.4 |
| 7.46 | -0.2 |
| 9.46 | -0.1 |

**[C-]#[N+]CCC#C and acetamide, CC(N)=O, C···H**

| distance (Å) | energy (kcal/mol) |
| --- | --- |
| 1.91 | -4.3 |
| 2.11 | -7.6 |
| 2.31 | -8.4 |
| 2.51 | -8.0 |
| 2.71 | -7.1 |
| 3.01 | -5.6 |
| 3.31 | -4.4 |
| 3.81 | -2.9 |
| 4.31 | -1.9 |
| 5.31 | -1.0 |
| 6.31 | -0.5 |
| 8.31 | -0.2 |

**C=C(C)[C@@H](C)Cl and benzonitrile, N#Cc1ccccc1, Cl···C**

| distance (Å) | energy (kcal/mol) |
| --- | --- |
| 3.31 | -3.2 |
| 3.51 | -4.7 |
| 3.71 | -5.1 |
| 3.91 | -4.9 |
| 4.11 | -4.4 |
| 4.41 | -3.6 |
| 4.71 | -2.9 |
| 5.21 | -1.9 |
| 5.71 | -1.3 |
| 6.71 | -0.6 |
| 7.71 | -0.4 |
| 9.71 | -0.1 |

**ClC[C@@H]1C=N1 and chlorobenzene, Clc1ccccc1, C···Cl**

| distance (Å) | energy (kcal/mol) |
| --- | --- |
| 3.18 | -2.7 |
| 3.38 | -4.8 |
| 3.58 | -5.3 |
| 3.78 | -5.1 |
| 3.98 | -4.5 |
| 4.28 | -3.5 |
| 4.58 | -2.7 |
| 5.08 | -1.7 |
| 5.58 | -1.1 |
| 6.58 | -0.5 |
| 7.58 | -0.2 |
| 9.58 | -0.1 |